Proton affinities of CC(=O)OC(CC(=O)O)Cc1ccc(F)cc1 (calculated, isolated molecules, 298.15 K, ±0.6 kcal/mol)

{"ion_formed": "CC(=O)OC(CC(O)=[OH+])Cc1ccc(F)cc1", "atom": "O", "proton_affinity_kcal_per_mol": 210.0}